Isomers, computed (gas phase, 298.15 K)

C9H10NP (±0.5 kcal/mol)

{"isomer": "C#Cc1cccc(P(C)C)n1", "enthalpy_above_the_lowest_of_these_kcal_per_mol": 38.5}
{"isomer": "CP(C)c1ccccc1C#N", "enthalpy_above_the_lowest_of_these_kcal_per_mol": 0.0}

C10H10N2O3 (±0.2 kcal/mol)

{"isomer": "CC(=O)c1c(C=O)ccc(N)c1/C=N\\O", "enthalpy_above_the_lowest_of_these_kcal_per_mol": 3.6}
{"isomer": "CC(=O)c1c(C=O)ccc(N)c1/C=N/O", "enthalpy_above_the_lowest_of_these_kcal_per_mol": 0.0}

C8H14NOP (±0.2 kcal/mol)

{"isomer": "C=C[C@H](N/C=C/C=O)P(C)C", "enthalpy_above_the_lowest_of_these_kcal_per_mol": 5.0}
{"isomer": "C=C[C@H](N/C=C\\C=O)P(C)C", "enthalpy_above_the_lowest_of_these_kcal_per_mol": 0.0}

C4H8O2S (±0.17 kcal/mol)

{"isomer": "CO/C=C\\[C@H](O)S", "enthalpy_above_the_lowest_of_these_kcal_per_mol": 1.3}
{"isomer": "CO/C=C/[C@H](O)S", "enthalpy_above_the_lowest_of_these_kcal_per_mol": 0.0}